Computed bond dissociation enthalpies (isolated molecules, 298.15 K, some bonds left out, from a machine-learned potential, ±2 kJ/mol)

CC(=O)Nc1onc(C(CO)(CB(O)O)C(N)=O)c1C(C)(C)C:

bond	radicals formed	bond dissociation enthalpy (kJ/mol)
C-C	[CH3] (methyl radical) + CC(C)(C)c1c(C(CO)(CB(O)O)C(N)=O)noc1N[C]=O	378
C-N	C[C]=O (acetyl radical) + CC(C)(C)c1c(C(CO)(CB(O)O)C(N)=O)noc1[NH]	311
C-N	CC([NH])=O + CC(C)(C)c1[c]onc1C(CO)(CB(O)O)C(N)=O	466
C-C	CC(=O)Nc1on[c]c1C(C)(C)C + NC(=O)[C](CO)CB(O)O	387
C-C	CC(=O)Nc1onc([C](CB(O)O)C(N)=O)c1C(C)(C)C + [CH2]O	300
C-O	[CH2]C(CB(O)O)(C(N)=O)c1noc(NC(C)=O)c1C(C)(C)C + [OH] (hydroxyl radical)	401
C-C	CC(=O)Nc1onc([C](CO)C(N)=O)c1C(C)(C)C + [CH2]B(O)O	315
C-B	[CH2]C(CO)(C(N)=O)c1noc(NC(C)=O)c1C(C)(C)C + O[B]O	446
B-O	CC(=O)Nc1onc(C(CO)(C[B]O)C(N)=O)c1C(C)(C)C + [OH] (hydroxyl radical)	631
C-C	CC(=O)Nc1onc([C](CO)CB(O)O)c1C(C)(C)C + N[C]=O	332
C-N	CC(=O)Nc1onc(C([C]=O)(CO)CB(O)O)c1C(C)(C)C + [NH2] (amino radical)	426
C-C	CC(=O)Nc1[c]c(C(CO)(CB(O)O)C(N)=O)no1 + C[C](C)C (tert-butyl radical)	418
C-C	C[C](C)c1c(C(CO)(CB(O)O)C(N)=O)noc1NC(C)=O + [CH3] (methyl radical)	321
C-H	[CH2]C(=O)Nc1onc(C(CO)(CB(O)O)C(N)=O)c1C(C)(C)C + [H] (hydrogen atom)	412
N-H	CC(=O)[N]c1onc(C(CO)(CB(O)O)C(N)=O)c1C(C)(C)C + [H] (hydrogen atom)	378
C-H	CC(=O)Nc1onc(C([CH]O)(CB(O)O)C(N)=O)c1C(C)(C)C + [H] (hydrogen atom)	392
O-H	CC(=O)Nc1onc(C(C[O])(CB(O)O)C(N)=O)c1C(C)(C)C + [H] (hydrogen atom)	446
C-H	CC(=O)Nc1onc(C([CH]B(O)O)(CO)C(N)=O)c1C(C)(C)C + [H] (hydrogen atom)	403
O-H	CC(=O)Nc1onc(C(CO)(CB([O])O)C(N)=O)c1C(C)(C)C + [H] (hydrogen atom)	481
N-H	CC(=O)Nc1onc(C(CO)(CB(O)O)C([NH])=O)c1C(C)(C)C + [H] (hydrogen atom)	481
C-H	[CH2]C(C)(C)c1c(C(CO)(CB(O)O)C(N)=O)noc1NC(C)=O + [H] (hydrogen atom)	424

FC(F)(F)c1ncc[nH]1:

bond	radicals formed	bond dissociation enthalpy (kJ/mol)
C-F	[F] (fluorine atom) + F[C](F)c1ncc[nH]1	502
C-C	F[C](F)F + [c]1ncc[nH]1	470
C-H	FC(F)(F)c1n[c]c[nH]1 + [H] (hydrogen atom)	495
C-H	FC(F)(F)c1nc[c][nH]1 + [H] (hydrogen atom)	506
N-H	FC(F)(F)C1=NC=C[N]1 + [H] (hydrogen atom)	414

C1CC2CCOCC23CNCC3C1:

bond	radicals formed	bond dissociation enthalpy (kJ/mol)
C-H	[CH]1CC2CCOCC23CNCC3C1 + [H] (hydrogen atom)	415
C-H	[CH]1CCC2CNCC23COCCC13 + [H] (hydrogen atom)	416
C-H	C1C[C]2CCOCC23CNCC3C1 + [H] (hydrogen atom)	401
C-H	[CH]1COCC23CNCC2CCCC13 + [H] (hydrogen atom)	417
C-H	[CH]1CC2CCCC3CNCC23CO1 + [H] (hydrogen atom)	407
C-H	[CH]1OCCC2CCCC3CNCC123 + [H] (hydrogen atom)	415
C-H	[CH]1NCC2CCCC3CCOCC132 + [H] (hydrogen atom)	399
N-H	C1CC2CCOCC23C[N]CC3C1 + [H] (hydrogen atom)	383
C-H	[CH]1NCC23COCCC2CCCC13 + [H] (hydrogen atom)	382
C-H	C1C[C]2CNCC23COCCC3C1 + [H] (hydrogen atom)	401
C-H	[CH]1CCC2CCOCC23CNCC13 + [H] (hydrogen atom)	413

C=CCC=NC[N+](=O)[O-]:

bond	radicals formed	bond dissociation enthalpy (kJ/mol)
C-C	[CH]=C (vinyl radical) + [CH2]C=NC[N+](=O)[O-]	376
C-C	[CH2]C=C (allyl radical) + [CH]=NC[N+](=O)[O-]	325
C-N	C=CCC=[N] + [CH2][N+](=O)[O-]	309
C-H	[CH]=CCC=NC[N+](=O)[O-] + [H] (hydrogen atom)	466
C-H	C=[C]CC=NC[N+](=O)[O-] + [H] (hydrogen atom)	453
C-H	C=C[CH]C=NC[N+](=O)[O-] + [H] (hydrogen atom)	335
C-H	C=CC[C]=NC[N+](=O)[O-] + [H] (hydrogen atom)	412
C-H	C=CCC=N[CH][N+](=O)[O-] + [H] (hydrogen atom)	362
C-N	[CH2]N=CCC=C + O=[N+][O-]	201

FC1CCC(Cl)C(Br)C1:

bond	radicals formed	bond dissociation enthalpy (kJ/mol)
C-F	[F] (fluorine atom) + ClC1CC[CH]CC1Br	479
C-Cl	FC1CC[CH]C(Br)C1 + [Cl] (chlorine atom)	341
C-Br	FC1C[CH]C(Cl)CC1 + [Br] (bromine atom)	287
C-H	F[C]1CCC(Cl)C(Br)C1 + [H] (hydrogen atom)	413
C-H	FC1[CH]CC(Cl)C(Br)C1 + [H] (hydrogen atom)	423
C-H	FC1C[CH]C(Cl)C(Br)C1 + [H] (hydrogen atom)	416
C-H	FC1CC[C](Cl)C(Br)C1 + [H] (hydrogen atom)	393
C-H	FC1CCC(Cl)[C](Br)C1 + [H] (hydrogen atom)	401
C-H	FC1[CH]C(Br)C(Cl)CC1 + [H] (hydrogen atom)	411

CCCC(=O)N(C)CC(=O)O:

bond	radicals formed	bond dissociation enthalpy (kJ/mol)
C-C	[CH3] (methyl radical) + [CH2]CC(=O)N(C)CC(=O)O	378
C-C	[CH2]C (ethyl radical) + [CH2]C(=O)N(C)CC(=O)O	359
C-C	[CH2]CC + CN([C]=O)CC(=O)O	364
C-N	CCC[C]=O + C[N]CC(=O)O	379
C-N	CCCC(=O)[N]CC(=O)O + [CH3] (methyl radical)	380
C-N	CCCC(=O)[N]C + [CH2]C(=O)O	358
C-C	[CH2]N(C)C(=O)CCC + O=[C]O	358
C-O	CCCC(=O)N(C)C[C]=O + [OH] (hydroxyl radical)	457
C-H	[CH2]CCC(=O)N(C)CC(=O)O + [H] (hydrogen atom)	425
C-H	C[CH]CC(=O)N(C)CC(=O)O + [H] (hydrogen atom)	415
C-H	CC[CH]C(=O)N(C)CC(=O)O + [H] (hydrogen atom)	393
C-H	[CH2]N(CC(=O)O)C(=O)CCC + [H] (hydrogen atom)	391
C-H	CCCC(=O)N(C)[CH]C(=O)O + [H] (hydrogen atom)	361